# Deprotonation enthalpies of C#CC(C)(N)O (calculated, gas phase, 298.15 K, machine-learned potential, ±1.8 kJ/mol)

| ion formed | atom | deprotonation enthalpy (kJ/mol) |
| --- | --- | --- |
| C#CC(C)(N)[O-] | O | 1524 |
| [C-]#CC(C)(N)O | C | 1549 |
| C#CC(C)([NH-])O | N | 1574 |